# Computed conformers (isolated molecules, atoms numbered as in the SMILES, hydrogens last, ±0.4 kJ/mol)

## C#C[C@H]1C[C@@H]([C@](C)(/N=C\c2cccs2)C(=O)OCP(C)C)[C@]1(F)Cl

conformer: shape | energy above the lowest (kJ/mol)
- 1: C4-C5-C6-C7 44°; C5-C6-N8-C9 -153°; N8-C9-C10-C11 -25°; C5-C6-C15-O16 -107°; C6-C15-O17-C18 -178° | 0.0
- 2: C4-C5-C6-C7 43°; C5-C6-N8-C9 -145°; N8-C9-C10-C11 -41°; C5-C6-C15-O16 -112°; C6-C15-O17-C18 179° | 7.4
- 3: C4-C5-C6-C7 166°; C5-C6-N8-C9 164°; N8-C9-C10-C11 69°; C5-C6-C15-O16 124°; C6-C15-O17-C18 -179° | 12.7
- 4: C4-C5-C6-C7 50°; C5-C6-N8-C9 -155°; N8-C9-C10-C11 -27°; C5-C6-C15-O16 -116°; C6-C15-O17-C18 -178° | 17.2

## C#C[C@H]1C[C@H](C(C)=O)NC[C@@H]1C

- 1: C4-C5-C6-C7 88°; C2 on C3 axial; C6 on C5 equatorial; C12 on C11 axial | 0.0
- 2: C4-C5-C6-C7 80°; hydrogen bond N9-H···O8 2.15 Å | 14.0
- 3: C4-C5-C6-C7 68°; hydrogen bond N9-H···O8 2.13 Å | 14.3
- 4: C4-C5-C6-C7 -172° | 22.0

## C#C[C@H]1C[C@H](C(C)=O)c2c(ncc3ccc(/C=C/[N+](=O)[O-])cc23)N1

- 1: C4-C5-C6-C7 -82°; C15-C16-C17-C18 2°; C17-C18-N19-O20 -179° | 0.0
- 2: C4-C5-C6-C7 -79°; C15-C16-C17-C18 162°; C17-C18-N19-O20 -1° | 1.2
- 3: C4-C5-C6-C7 -165°; C15-C16-C17-C18 -1°; C17-C18-N19-O20 0° | 3.3
- 4: C4-C5-C6-C7 -68°; C15-C16-C17-C18 -1°; C17-C18-N19-O20 1° | 6.1
- 5: C4-C5-C6-C7 -63°; C15-C16-C17-C18 161°; C17-C18-N19-O20 179° | 6.7

## C#C[C@H]1C[C@H](C(C)=O)c2c(ncc3ccc(/C=C\[N+](=O)[O-])cc23)N1

- 1: C4-C5-C6-C7 89°; C15-C16-C17-C18 151°; C17-C18-N19-O20 127° | 0.0
- 2: C4-C5-C6-C7 -83°; C15-C16-C17-C18 -136°; C17-C18-N19-O20 -154° | 2.4
- 3: C4-C5-C6-C7 177°; C15-C16-C17-C18 -151°; C17-C18-N19-O20 -118° | 2.9
- 4: C4-C5-C6-C7 -72°; C15-C16-C17-C18 35°; C17-C18-N19-O20 -147° | 5.8